**Enthalpies of isomers, calculated (gas phase, 298.15 K)**

C14H25FN4O2 (±0.3 kcal/mol):

| isomer | ΔH relative to the lowest isomer listed (kcal/mol) |
| --- | --- |
| C/C(=N\O)[C@@]1(F)C[C@@]1(N)NC[C@@H]1CCCCC[C@H]1C(N)=O | 0.0 |
| C/C(=N\O)[C@@]1(F)C[C@@]1(N)NC[C@@H]1CCCCC[C@@H]1C(N)=O | 1.5 |
| C/C(=N/O)[C@@]1(F)C[C@]1(N)NC[C@H]1CCCCC[C@@H]1C(N)=O | 3.3 |
| C/C(=N/O)[C@@]1(F)C[C@@]1(N)NC[C@@H]1CCCCC[C@H]1C(N)=O | 3.5 |

C11H15F3N2O3 (±0.8 kcal/mol):

| isomer | ΔH relative to the lowest isomer listed (kcal/mol) |
| --- | --- |
| CC(=O)[C@@H]1CCN(/C(C)=N/OC(F)(F)F)C[C@H]1C=O | 0.0 |
| CO[C@@H]1NCC[C@H]1NCc1cocc1OC(F)(F)F | 5.4 |

C12H15N3O (±0.7 kcal/mol):

| isomer | ΔH relative to the lowest isomer listed (kcal/mol) |
| --- | --- |
| CC(C)(C)c1ccc2nc(C(N)=O)[nH]c2c1 | 0.0 |
| COc1cncc2ccc(N(C)CN)cc12 | 49.7 |
| COc1cncc2cc(C(C)(C)C)nnc12 | 66.7 |
| O/C(=C\c1cnnnc1)[C@@]12CCC[C@@H]1CC2 | 101.2 |

C6H14OSi (±0.18 kcal/mol):

| isomer | ΔH relative to the lowest isomer listed (kcal/mol) |
| --- | --- |
| CO/C=C/[Si](C)(C)C | 0.0 |
| CO/C=C\[Si](C)(C)C | 1.1 |

C10H14O (±0.2 kcal/mol):

| isomer | ΔH relative to the lowest isomer listed (kcal/mol) |
| --- | --- |
| C=C[C@@H](CC)O/C=C\C#CC | 0.0 |
| C=C[C@@H](CC)O/C=C/C#CC | 0.1 |

C15H14N2 (±0.7 kcal/mol):

| isomer | ΔH relative to the lowest isomer listed (kcal/mol) |
| --- | --- |
| C[C@@H](c1ccc2ccccc2c1)n1cccn1 | 0.0 |
| c1ccc(NCc2[nH]cc3ccccc23)cc1 | 1.2 |
| CN(C)c1cccc(-c2ccc(C#N)cc2)c1 | 5.3 |
| C(=C\[C@@H]1CCc2nccnc21)/c1ccccc1 | 9.3 |
| c1ccc(/N=N/c2cccc3c2CCC3)cc1 | 18.6 |